Computed bond lengths and angles (gas phase, atoms numbered as in the SMILES, hydrogens last):

CN(CCCl)C(=O)COC(F)(F)F:

bond: length (Å)
C1-N2: 1.454
N2-C3: 1.453
C3-C4: 1.514
C4-Cl5: 1.789
N2-C6: 1.352
C6=O7: 1.223
C6-C8: 1.518
C8-O9: 1.436
O9-C10: 1.339
C10-F11: 1.341
C10-F12: 1.318
C10-F13: 1.335

angle: value (degrees)
C1-N2-C3: 118.0
C1-N2-C6: 125.3
C3-N2-C6: 116.6
N2-C3-C4: 113.2
C3-C4-Cl5: 111.6
N2-C6-O7: 122.5
N2-C6-C8: 118.1
O7-C6-C8: 119.4
C6-C8-O9: 108.3
C8-O9-C10: 114.7
O9-C10-F11: 112.2
O9-C10-F12: 108.3
O9-C10-F13: 112.7
F11-C10-F12: 108.3

CP(C)CN(c1ccccc1)[C@H]1C[C@@H](C(C)(C)C)Cc2nscc21:

bond: length (Å)
C1-P2: 1.836
P2-C3: 1.839
P2-C4: 1.856
C4-N5: 1.454
N5-C6: 1.409
C6:C7: 1.399
C7:C8: 1.393
C8:C9: 1.386
C9:C10: 1.393
C10:C11: 1.385
N5-C12: 1.469
C12-C13: 1.527
C13-C14: 1.532
C14-C15: 1.548
C15-C16: 1.530
C15-C17: 1.529
C15-C18: 1.530
C14-C19: 1.533
C19-C20: 1.500
C20:N21: 1.322
N21:S22: 1.644
S22:C23: 1.697
C23:C24: 1.372
C11:C6: 1.404
C24-C12: 1.509
C24:C20: 1.422

angle: value (degrees)
C1-P2-C3: 99.5
C1-P2-C4: 98.2
C3-P2-C4: 96.8
P2-C4-N5: 111.7
C4-N5-C6: 117.5
C4-N5-C12: 114.5
C6-N5-C12: 116.8
N5-C6-C7: 122.4
N5-C6-C11: 119.7
C7-C6-C11: 117.8
C6-C7-C8: 120.7
C7-C8-C9: 121.0
C8-C9-C10: 118.7
C9-C10-C11: 120.7

NC[C@]12CC[C@]1([N+](=O)[O-])S[C@@H](N)[C@H]2B(O)O:

bond: length (Å)
N1-C2: 1.452
C2-C3: 1.560
C3-C4: 1.560
C4-C5: 1.567
C5-C6: 1.546
C6-N7: 1.559
N7=O8: 1.214
N7-O9: 1.226
C6-S10: 1.783
S10-C11: 1.914
C11-N12: 1.444
C11-C13: 1.577
C13-B14: 1.588
B14-O15: 1.357
B14-O16: 1.368
C6-C3: 1.524
C13-C3: 1.530

angle: value (degrees)
N1-C2-C3: 113.5
C2-C3-C4: 106.1
C2-C3-C6: 111.3
C2-C3-C13: 106.4
C4-C3-C6: 86.3
C4-C3-C13: 136.2
C6-C3-C13: 108.0
C3-C4-C5: 86.9
C4-C5-C6: 85.3
C5-C6-N7: 102.7
C5-C6-S10: 140.7
C5-C6-C3: 88.9
N7-C6-S10: 103.8
N7-C6-C3: 114.4

NC[C@]12CC[C@@]1([N+](=O)[O-])S[C@H](N)[C@@H]2B(O)O:

bond: length (Å)
N1-C2: 1.456
C2-C3: 1.529
C3-C4: 1.558
C4-C5: 1.542
C5-C6: 1.528
C6-N7: 1.515
N7=O8: 1.215
N7-O9: 1.228
C6-S10: 1.787
S10-C11: 1.850
C11-N12: 1.449
C11-C13: 1.538
C13-B14: 1.601
B14-O15: 1.356
B14-O16: 1.375
C6-C3: 1.569
C13-C3: 1.543

angle: value (degrees)
N1-C2-C3: 111.8
C2-C3-C4: 110.5
C2-C3-C6: 115.4
C2-C3-C13: 114.1
C4-C3-C6: 86.1
C4-C3-C13: 116.8
C6-C3-C13: 111.1
C3-C4-C5: 90.8
C4-C5-C6: 88.1
C5-C6-N7: 114.2
C5-C6-S10: 116.1
C5-C6-C3: 90.9
N7-C6-S10: 109.9
N7-C6-C3: 117.5

NCCNC(=O)OCF:

bond: length (Å)
N1-C2: 1.463
C2-C3: 1.516
C3-N4: 1.443
N4-C5: 1.341
C5=O6: 1.207
C5-O7: 1.376
O7-C8: 1.390
C8-F9: 1.371

angle: value (degrees)
N1-C2-C3: 109.3
C2-C3-N4: 109.4
C3-N4-C5: 122.3
N4-C5-O6: 126.8
N4-C5-O7: 109.4
O6-C5-O7: 123.8
C5-O7-C8: 114.9
O7-C8-F9: 109.4